**Calculated electron affinities of radicals (gas phase, 298.15 K, from a machine-learned potential, ±0.5 kcal/mol)**

{"radical": "O=C(NCCl)OC[S]", "anion": "O=C(NCCl)OC[S-]", "electron_affinity_kcal_per_mol": 67.4}
{"radical": "O=C([N]CF)OCC1CC1", "anion": "O=C([N-]CF)OCC1CC1", "electron_affinity_kcal_per_mol": 71.0}
{"radical": "O=C([N]CCc1ccccc1)OC[N+](=O)[O-]", "anion": "O=C([N-]CCc1ccccc1)OC[N+](=O)[O-]", "electron_affinity_kcal_per_mol": 79.0}
{"radical": "O=C([N]CCl)OCS", "anion": "O=C([N-]CCl)OCS", "electron_affinity_kcal_per_mol": 82.3}
{"radical": "O=C([N]CCl)OCO", "anion": "O=C([N-]CCl)OCO", "electron_affinity_kcal_per_mol": 82.9}
{"radical": "O=C([N]CF)OCCl", "anion": "O=C([N-]CF)OCCl", "electron_affinity_kcal_per_mol": 83.2}
{"radical": "O=C([N]CCl)OCC(F)(F)F", "anion": "O=C([N-]CCl)OCC(F)(F)F", "electron_affinity_kcal_per_mol": 84.2}
{"radical": "O=C([N]CCl)OCCl", "anion": "O=C([N-]CCl)OCCl", "electron_affinity_kcal_per_mol": 85.4}
{"radical": "O=C([N]CCl)OC[N+](=O)[O-]", "anion": "O=C([N-]CCl)OC[N+](=O)[O-]", "electron_affinity_kcal_per_mol": 90.3}